# Conformers, calculated (gas phase, atoms numbered as in the SMILES, hydrogens last, from a machine-learned potential, ±0.1 kcal/mol)

## O=C(N[C@]12CCC[C@H]1C[C@H]2OC(F)(F)F)c1ccnnc1

| conformer | shape | energy above the lowest (kcal/mol) |
| --- | --- | --- |
| 1 | O1-C2-N3-C4 -2°; C2-N3-C4-C5 176°; C9-C10-O11-C12 -163°; C10-O11-C12-F13 -175°; O1-C2-C16-C17 23° | 0.00 |
| 2 | O1-C2-N3-C4 -3°; C2-N3-C4-C5 175°; C9-C10-O11-C12 -163°; C10-O11-C12-F13 -175°; O1-C2-C16-C17 -157° | 0.73 |
| 3 | O1-C2-N3-C4 3°; C2-N3-C4-C5 68°; C9-C10-O11-C12 -85°; C10-O11-C12-F13 -63°; O1-C2-C16-C17 -19° | 1.87 |
| 4 | O1-C2-N3-C4 -3°; C2-N3-C4-C5 172°; C9-C10-O11-C12 -174°; C10-O11-C12-F13 -180°; O1-C2-C16-C17 -154° | 1.99 |
| 5 | O1-C2-N3-C4 4°; C2-N3-C4-C5 69°; C9-C10-O11-C12 -86°; C10-O11-C12-F13 177°; O1-C2-C16-C17 159° | 2.53 |

## O=C(N[C@]12CCC[C@H]1C[C@@H]2OC(F)(F)F)c1ccnnc1

| conformer | shape | energy above the lowest (kcal/mol) |
| --- | --- | --- |
| 1 | O1-C2-N3-C4 -4°; C2-N3-C4-C5 70°; C9-C10-O11-C12 92°; C10-O11-C12-F13 -57°; O1-C2-C16-C17 158° | 0.00 |
| 2 | O1-C2-N3-C4 2°; C2-N3-C4-C5 68°; C9-C10-O11-C12 158°; C10-O11-C12-F13 57°; O1-C2-C16-C17 158° | 0.12 |
| 3 | O1-C2-N3-C4 1°; C2-N3-C4-C5 61°; C9-C10-O11-C12 161°; C10-O11-C12-F13 -67°; O1-C2-C16-C17 20° | 1.04 |
| 4 | O1-C2-N3-C4 1°; C2-N3-C4-C5 60°; C9-C10-O11-C12 90°; C10-O11-C12-F13 -56°; O1-C2-C16-C17 -19° | 1.37 |
| 5 | O1-C2-N3-C4 1°; C2-N3-C4-C5 60°; C9-C10-O11-C12 161°; C10-O11-C12-F13 -64°; O1-C2-C16-C17 160° | 1.50 |

## O=C(N[C@]12CCC[C@@H]1C[C@@H]2OC(F)(F)F)c1ccnnc1

| conformer | shape | energy above the lowest (kcal/mol) |
| --- | --- | --- |
| 1 | O1-C2-N3-C4 6°; C2-N3-C4-C5 -72°; C9-C10-O11-C12 149°; C10-O11-C12-F13 50°; O1-C2-C16-C17 -20° | 0.00 |
| 2 | O1-C2-N3-C4 5°; C2-N3-C4-C5 -68°; C9-C10-O11-C12 86°; C10-O11-C12-F13 63°; O1-C2-C16-C17 21° | 0.79 |
| 3 | O1-C2-N3-C4 7°; C2-N3-C4-C5 -74°; C9-C10-O11-C12 149°; C10-O11-C12-F13 49°; O1-C2-C16-C17 150° | 0.97 |
| 4 | O1-C2-N3-C4 4°; C2-N3-C4-C5 -68°; C9-C10-O11-C12 83°; C10-O11-C12-F13 -58°; O1-C2-C16-C17 -154° | 1.54 |
| 5 | O1-C2-N3-C4 12°; C2-N3-C4-C5 23°; C9-C10-O11-C12 82°; C10-O11-C12-F13 63°; O1-C2-C16-C17 -152°; hydrogen bond N3-H···O11 2.08 Å | 2.00 |